# Enthalpies of isomers (calculated, gas phase, 298.15 K)

## C15H29N5Si (±1.3 kJ/mol)

isomer: relative enthalpy (kJ/mol)
C[C@@H](/C=C(/NC1CCCCC1)c1nnn[nH]1)C[Si](C)(C)C: 0
C[C@@H](/C=C(\NC1CCCCC1)c1nnn[nH]1)C[Si](C)(C)C: 1

## C15H19N5O2S2 (±4 kJ/mol)

C/C(=N\O)[C@@]1(N(C)c2nncs2)C[C@H](O)[C@@H](Cc2ccccn2)S1: 0
CN(c1csc(CC(=O)[C@@H]2CN[C@@H]3NCSC[C@@H]32)c1)c1cnon1: 65
C#C[C@@H]1SCc2ncnnc2[C@@H]1S(=O)(=O)N[C@]12CCC[C@H]1NCC2: 82

## C5H8O2S2 (±1.7 kJ/mol)

CSCC(=O)/C=C(\O)S: 0
CSCSC(=O)CC=O: 18
CSCOC(=O)/C=C\S: 18
CS/C=C/C(=O)OCS: 20
CSCC(=O)C(=O)CS: 30
CC(=O)CC(=S)OCS: 34
C[S@@](=O)CC(=O)/C=C\S: 105
CS(=O)(=O)/C=C/C=C/S: 112
C[S@@](=O)[C@H](C=O)/C=C\S: 143
C[S@@](=O)/C=C\[C@H](S)C=O: 155
CS(=O)(=O)CC#CCS: 181
CSC=C=CS(C)(=O)=O: 182

## C14H22N2O2S (±3 kJ/mol)

CCc1cccc(NS(=O)(=O)[C@@H]2CCC[C@H](N)C2)c1: 0
OCc1nc([C@@H](O)[C@]23CCCC[C@@H]2CCCC3)ns1: 14
c1ncc(SCOC[C@@H]2CCC[C@@H]3CCOC[C@H]32)[nH]1: 67
CO[C@@H]1CC[C@@H]2CCSNC[C@@]21[C@H](C)c1ncco1: 163
C#C[C@@]12CCC[C@@H](C)NC[C@]1(C)[C@H](C(=O)O)SCN2: 208
CN(CNO)[C@@H]1Cc2cccc(CCO)c2[C@@H](S)C1: 223
CNc1c(CS[C@@H]2CCCCOC2)cccc1NO: 244
CO[C@@H]1[C@@H]2[C@@H](N(C)C)CC[C@]2(C)[C@H]1Oc1cncs1: 246